Bond dissociation enthalpies, computed (gas phase, 298.15 K, ±2 kJ/mol):

CC(=NO)S(C)(=O)=O

bond	radicals formed	bond dissociation enthalpy (kJ/mol)
N-O	CC(=[N])S(C)(=O)=O + hydroxyl radical ([OH])	252.3
C-S	C[C]=NO + C[S](=O)=O	302.5
C-S	CC(=NO)[S](=O)=O + methyl radical ([CH3])	309.6
O-H	CC(=N[O])S(C)(=O)=O + hydrogen atom ([H])	361.7
C-H	[CH2]C(=NO)S(C)(=O)=O + hydrogen atom ([H])	385.5
C-C	methyl radical ([CH3]) + CS(=O)(=O)[C]=NO	424.5
C-H	[CH2]S(=O)(=O)C(C)=NO + hydrogen atom ([H])	440.3

CC(=NO)c1ccco1

bond	radicals formed	bond dissociation enthalpy (kJ/mol)
N-O	CC(=[N])c1ccco1 + hydroxyl radical ([OH])	266.9
O-H	CC(=N[O])c1ccco1 + hydrogen atom ([H])	350.6
C-H	[CH2]C(=NO)c1ccco1 + hydrogen atom ([H])	378.2
C-C	methyl radical ([CH3]) + ON=[C]c1ccco1	408.9
C-C	C[C]=NO + [c]1ccco1	499.3
C-H	CC(=NO)c1cc[c]o1 + hydrogen atom ([H])	500.7
C-H	CC(=NO)c1[c]cco1 + hydrogen atom ([H])	501.7
C-H	CC(=NO)c1c[c]co1 + hydrogen atom ([H])	501.9

CC(=NO)c1cccs1

bond	radicals formed	bond dissociation enthalpy (kJ/mol)
N-O	CC(=[N])c1cccs1 + hydroxyl radical ([OH])	264.4
O-H	CC(=N[O])c1cccs1 + hydrogen atom ([H])	350.4
C-H	[CH2]C(=NO)c1cccs1 + hydrogen atom ([H])	379.7
C-C	methyl radical ([CH3]) + ON=[C]c1cccs1	403.1
C-H	CC(=NO)c1[c]ccs1 + hydrogen atom ([H])	480.3
C-H	CC(=NO)c1c[c]cs1 + hydrogen atom ([H])	483.7
C-C	C[C]=NO + [c]1cccs1	485.7
C-H	CC(=NO)c1cc[c]s1 + hydrogen atom ([H])	490.4